Calculated reaction energies (gas phase, 298.15 K, ±0.7 kcal/mol)

reaction: heat of reaction (kcal/mol)
- NC(Br)C(=O)OCC(=O)O + water, O = NC(Br)C(=O)O + O=C(O)CO: 1.4
- NC(Br)C(=O)OCC(=O)O = COC(=O)C(N)Br + carbon dioxide, O=C=O: -8.5
- NC(Br)C(=O)OCC(=O)O + methane, C = CC(N)Br + O=COCC(=O)O: 4.9
- NC(Br)C(=O)OCC(=O)O + methanol, CO = COC(=O)COC(=O)C(N)Br + water, O: -5.3
- O=C1C=CC(=O)C(C(F)(F)F)=C1 + hydrogen chloride, Cl = O=C1C=C(C(F)(F)F)C(=O)C(Cl)C1: -7.2
- O=C1C=CC(=O)C(C(F)(F)F)=C1 + methanol, CO = COC1(O)C=CC(=O)C(C(F)(F)F)=C1: -5.0
- O=C1C=CC(=O)C(C(F)(F)F)=C1 + water, O = O=C1C=CC(O)(O)C=C1C(F)(F)F: -1.3
- O=C1C=CC(=O)C(C(F)(F)F)=C1 + hydrogen, [H][H] = O=C1C=CC(=O)C(C(F)(F)F)C1: -27.0
- COc1ccncc1C(N)=O + nitric acid, O[N+](=O)[O-] = COc1cc([N+](=O)[O-])ncc1C(N)=O + water, O: -28.4
- COc1ccncc1C(N)=O + chlorine, ClCl = NC(=O)c1cnccc1OCCl + hydrogen chloride, Cl: -28.3
- COc1ccncc1C(N)=O + water, O = COc1ccncc1C(=O)O + ammonia, N: 3.8
- COc1ccncc1C(N)=O + chlorine, ClCl = COc1ccnc(Cl)c1C(N)=O + hydrogen chloride, Cl: -25.8